Acidities (calculated, isolated molecules, 298.15 K, machine-learned potential, ±0.6 kcal/mol)

**C#Cc1cccc(C(=O)OCSC)c1**

ion formed	atom	deprotonation enthalpy (kcal/mol)
[C-]#Cc1cccc(C(=O)OCSC)c1	C	365.6

**C#Cc1cccc(C(=O)OCc2ccccc2)c1**

ion formed	atom	deprotonation enthalpy (kcal/mol)
[C-]#Cc1cccc(C(=O)OCc2ccccc2)c1	C	366.7

**C=CCOC(=O)c1cccc(C(=O)O)c1**

ion formed	atom	deprotonation enthalpy (kcal/mol)
C=CCOC(=O)c1cccc(C(=O)[O-])c1	O	335.1